Calculated bond dissociation enthalpy by substituent (gas phase, 298.15 K, from a machine-learned potential, ±2 kJ/mol)

substituent	molecule	product	bond dissociation enthalpy (kJ/mol)
isopropenyl	C=C(C)CC(CO)CCO	C=C(C)CC(C[O])CCO + [H]	439
4-methylphenyl	Cc1ccc(CC(CO)CCO)cc1	Cc1ccc(CC(C[O])CCO)cc1 + [H]	439
H	CC(CO)CCO	CC(C[O])CCO + [H]	443
propargyl	C#CCCC(CO)CCO	C#CCCC(C[O])CCO + [H]	444
fluoro	OCCC(CO)CF	[O]CC(CF)CCO + [H]	446
isopropyl	CC(C)CC(CO)CCO	CC(C)CC(C[O])CCO + [H]	446